# Conformers of CSC1=C[C@H](C)C1, calculated (gas phase, atoms numbered as in the SMILES, hydrogens last, from a machine-learned potential, ±0.4 kJ/mol)

conformer	shape	energy above the lowest (kJ/mol)
1	C1-S2-C3-C4 0°	0.0
2	C1-S2-C3-C4 180°	8.2

17
CSC1=C[C@H](C)C1 conformer 1, 0.0 kJ/mol
C 2.679 -0.808 -1.334
S 2.464 0.371 0.007
C 0.776 0.134 0.300
C -0.199 -0.642 -0.210
C -1.255 -0.102 0.738
C -2.424 0.635 0.115
C -0.117 0.798 1.324
H 3.725 -0.773 -1.627
H 2.055 -0.531 -2.180
H 2.427 -1.811 -0.997
H -0.231 -1.380 -0.999
H -1.609 -0.840 1.460
H -3.072 -0.049 -0.432
H -2.065 1.392 -0.583
H -3.025 1.130 0.879
H -0.274 1.867 1.175
H 0.144 0.607 2.364

17
CSC1=C[C@H](C)C1 conformer 2, 8.2 kJ/mol
C 2.784 0.552 -1.052
S 2.141 1.278 0.467
C 0.495 0.722 0.389
C -0.577 0.871 1.187
C -1.486 0.062 0.283
C -2.064 -1.217 0.855
C -0.238 -0.112 -0.643
H 2.257 0.938 -1.920
H 2.720 -0.532 -1.024
H 3.829 0.845 -1.113
H -0.743 1.378 2.126
H -2.270 0.656 -0.194
H -2.798 -1.001 1.631
H -1.274 -1.825 1.298
H -2.557 -1.805 0.080
H 0.104 -1.144 -0.735
H -0.325 0.333 -1.634